# Calculated molecules in contact (gas phase, best geometry found, against the relaxed molecules far apart, machine-learned potential, ±0.1 kcal/mol)

pair: energy gained on contact (kcal/mol) | closest contact
- Nn1cccc1 with ethylene oxide (C1CO1): 7.9 | H···O 2.09 Å